A relaxed molecule: calculated positions (Å); atoms in no particular order

{"atoms": ["H", "C", "C", "H", "H", "C", "H", "H", "H", "N", "H", "N", "C", "C", "O", "H", "C", "C", "C"],
 "positions": [[0.919, -3.777, -0.293], [-0.403, 1.498, -0.37], [1.353, 0.611, 1.103], [-2.45, 3.206, -2.155], [-0.199, -3.744, 1.067], [1.962, -0.519, 1.631], [-2.151, 4.172, -0.708], [-1.206, -2.302, -0.932], [-0.986, 4.186, -2.032], [1.569, -1.756, 1.336], [2.795, -0.428, 2.317], [-0.117, -0.841, -0.078], [-1.68, 3.56, -1.474], [-0.977, 2.436, -0.867], [-1.011, -3.231, -0.753], [1.681, 1.607, 1.352], [0.073, -3.234, 0.138], [0.54, -1.847, 0.489], [0.29, 0.401, 0.229]]}

Bonds of each atom but hydrogen, with their lengths:
C2: C14 1.207, C19 1.429
C3: C6 1.388, H16 1.078, C19 1.392
C6: C3 1.388, N10 1.331, H11 1.083
N10: C6 1.331, C18 1.336
N12: C18 1.329, C19 1.343
C13: H4 1.087, H7 1.088, H9 1.089, C14 1.458
C14: C2 1.207, C13 1.458
O15: H8 0.966, C17 1.403
C17: H1 1.094, H5 1.094, O15 1.403, C18 1.505
C18: N10 1.336, N12 1.329, C17 1.505
C19: C2 1.429, C3 1.392, N12 1.343

Triple bond: C2#C14
Aromatic bonds: C3:C6, C3:C19, C6:N10, N10:C18, N12:C18, N12:C19

SMILES: CC#Cc1ccnc(CO)n1

Atoms in the order of the SMILES: C13, C14, C2, C19, C3, C6, N10, C18, C17, O15, N12